Conformers (computed, gas phase, atoms numbered as in the SMILES, hydrogens last, ±0.1 kcal/mol)

O=S(=O)(CC1CCC1)[C@H]1CSCCC[C@@H]2CCCC[C@H]21

conformer: shape | energy above the lowest (kcal/mol)
1: O1-S2-C4-C5 -62°; S2-C4-C5-C6 57°; O1-S2-C9-C10 -177°; C14 on C15 equatorial; C9 on C20 equatorial | 0.00
2: O1-S2-C4-C5 -59°; S2-C4-C5-C6 -176°; O1-S2-C9-C10 -42°; C14 on C15 equatorial; C9 on C20 equatorial | 1.23
3: O1-S2-C4-C5 60°; S2-C4-C5-C6 176°; O1-S2-C9-C10 -173°; C14 on C15 equatorial; C9 on C20 equatorial | 1.45
4: O1-S2-C4-C5 67°; S2-C4-C5-C6 -82°; O1-S2-C9-C10 -171°; C14 on C15 equatorial; C9 on C20 equatorial | 1.46
5: O1-S2-C4-C5 152°; S2-C4-C5-C6 180°; O1-S2-C9-C10 45°; C14 on C15 equatorial; C9 on C20 equatorial | 2.19

NC(=O)/C=C\OCC1CC1

1: H11-N1-C2-O3 -178°; N1-C2-C4-C5 -1°; C4-C5-O6-C7 -170°; C5-O6-C7-C8 -173°; O6-C7-C8-C9 -149° | 0.00
2: H11-N1-C2-O3 -179°; N1-C2-C4-C5 -2°; C4-C5-O6-C7 -180°; C5-O6-C7-C8 178°; O6-C7-C8-C9 81° | 0.04
3: H11-N1-C2-O3 -178°; N1-C2-C4-C5 2°; C4-C5-O6-C7 163°; C5-O6-C7-C8 -77°; O6-C7-C8-C9 90° | 0.14
4: H11-N1-C2-O3 -176°; N1-C2-C4-C5 1°; C4-C5-O6-C7 164°; C5-O6-C7-C8 -75°; O6-C7-C8-C9 161° | 0.15